Geometry, computed (gas phase, Å, at the energy minimum)

49
C12H28N3O4PS
H -1.701 -3.200 -0.383
C 0.583 0.763 0.472
N 0.638 -3.105 -1.039
H -3.145 2.041 -2.331
P -1.244 -1.169 0.965
N -2.551 1.258 -2.561
C -2.283 -2.428 0.114
H 1.685 2.634 -1.950
H -0.004 -3.216 1.622
C 0.355 0.992 -2.350
O 1.525 1.496 -0.289
H -0.322 1.365 0.563
H -0.659 1.404 2.618
H -1.524 -1.893 -2.276
H -1.393 -0.644 -3.524
H 0.029 -1.531 -3.054
C -0.893 -1.101 -2.670
H -2.604 0.058 -0.805
H 1.920 2.937 3.209
H 0.130 2.762 -1.115
S 1.403 -1.696 -0.617
C 0.891 2.879 2.844
C -0.596 0.002 -1.648
H 1.041 -3.852 -0.489
C 0.909 2.064 -1.444
H 0.266 3.434 3.543
C 0.415 1.432 2.804
H -1.760 1.577 -0.682
O 2.171 -1.253 -1.740
H 1.183 0.441 -2.786
H -2.983 -1.981 -0.588
H -2.870 -2.886 0.913
H 0.584 0.988 3.790
C 0.052 -0.524 -0.289
H 2.981 1.516 1.902
C 2.512 0.532 1.995
H 2.970 -0.132 1.276
H 0.432 -1.802 2.603
H 0.730 -3.284 -2.029
H 1.325 3.045 0.964
H -0.211 1.464 -3.153
H -3.143 0.566 -2.997
N 1.064 0.570 1.814
C -0.382 -2.317 2.104
H -1.136 -2.604 2.839
C -1.935 0.730 -1.341
O 0.771 3.527 1.590
H 2.716 0.146 2.994
O 2.061 -2.004 0.614
SMILES: CN(CCO)[C@H]1OCC[C@](C)(CN)[C@@]1(P(C)C)S(N)(=O)=O